## Calculated bond lengths and angles (gas phase, atoms numbered as in the SMILES, hydrogens last)

### O=C(O)C[C@@H]([SiH3])Cl

| bond | length (Å) |
| --- | --- |
| O1=C2 | 1.201 |
| C2-O3 | 1.346 |
| C2-C4 | 1.509 |
| C4-C5 | 1.516 |
| C5-Si6 | 1.883 |
| C5-Cl7 | 1.802 |

| angle | value (degrees) |
| --- | --- |
| O1-C2-O3 | 123.2 |
| O1-C2-C4 | 125.0 |
| O3-C2-C4 | 111.7 |
| C2-C4-C5 | 112.1 |
| C4-C5-Si6 | 113.9 |
| C4-C5-Cl7 | 109.3 |
| Si6-C5-Cl7 | 107.0 |

### O=C(O)CC[C@@H](Cl)C1CC1

| bond | length (Å) |
| --- | --- |
| O1=C2 | 1.205 |
| C2-O3 | 1.347 |
| C2-C4 | 1.503 |
| C4-C5 | 1.518 |
| C5-C6 | 1.519 |
| C6-Cl7 | 1.810 |
| C6-C8 | 1.494 |
| C8-C9 | 1.497 |
| C9-C10 | 1.504 |
| C10-C8 | 1.505 |

| angle | value (degrees) |
| --- | --- |
| O1-C2-O3 | 122.4 |
| O1-C2-C4 | 126.0 |
| O3-C2-C4 | 111.6 |
| C2-C4-C5 | 112.8 |
| C4-C5-C6 | 114.5 |
| C5-C6-Cl7 | 109.5 |
| C5-C6-C8 | 112.4 |
| Cl7-C6-C8 | 109.4 |
| C6-C8-C9 | 119.1 |
| C6-C8-C10 | 117.2 |
| C9-C8-C10 | 60.1 |
| C8-C9-C10 | 60.2 |
| C9-C10-C8 | 59.7 |

### O=C(O)CC[C@@H](Cl)OC(F)(F)F

| bond | length (Å) |
| --- | --- |
| O1=C2 | 1.204 |
| C2-O3 | 1.344 |
| C2-C4 | 1.504 |
| C4-C5 | 1.521 |
| C5-C6 | 1.511 |
| C6-Cl7 | 1.781 |
| C6-O8 | 1.420 |
| O8-C9 | 1.348 |
| C9-F10 | 1.329 |
| C9-F11 | 1.318 |
| C9-F12 | 1.339 |

| angle | value (degrees) |
| --- | --- |
| O1-C2-O3 | 122.8 |
| O1-C2-C4 | 125.6 |
| O3-C2-C4 | 111.6 |
| C2-C4-C5 | 112.9 |
| C4-C5-C6 | 112.5 |
| C5-C6-Cl7 | 110.0 |
| C5-C6-O8 | 107.9 |
| Cl7-C6-O8 | 109.5 |
| C6-O8-C9 | 115.7 |
| O8-C9-F10 | 112.9 |
| O8-C9-F11 | 107.9 |
| O8-C9-F12 | 111.6 |
| F10-C9-F11 | 109.1 |
| F10-C9-F12 | 106.9 |